Conformers, calculated (isolated molecules, atoms numbered as in the SMILES, hydrogens last, from a machine-learned potential, ±0.1 kcal/mol)

**OC[C@@H](Cl)Cc1ccncc1**

{"conformer": "1", "shape": "H12-O1-C2-C3 63°; O1-C2-C3-Cl4 -65°; C2-C3-C5-C6 64°; C3-C5-C6-C7 84°", "delta_e_kcal_per_mol": 0.00}
{"conformer": "2", "shape": "H12-O1-C2-C3 -59°; O1-C2-C3-Cl4 62°; C2-C3-C5-C6 66°; C3-C5-C6-C7 71°", "delta_e_kcal_per_mol": 0.90}
{"conformer": "3", "shape": "H12-O1-C2-C3 64°; O1-C2-C3-Cl4 -64°; C2-C3-C5-C6 176°; C3-C5-C6-C7 -80°", "delta_e_kcal_per_mol": 1.00}
{"conformer": "4", "shape": "H12-O1-C2-C3 -61°; O1-C2-C3-Cl4 64°; C2-C3-C5-C6 -54°; C3-C5-C6-C7 94°", "delta_e_kcal_per_mol": 1.49}
{"conformer": "5", "shape": "H12-O1-C2-C3 -177°; O1-C2-C3-Cl4 175°; C2-C3-C5-C6 171°; C3-C5-C6-C7 98°", "delta_e_kcal_per_mol": 2.03}

**OC[C@@H](Cl)c1ccc(F)cc1**

{"conformer": "1", "shape": "H12-O1-C2-C3 -58°; O1-C2-C3-Cl4 61°; C2-C3-C5-C6 110°", "delta_e_kcal_per_mol": 0.00}
{"conformer": "2", "shape": "H12-O1-C2-C3 66°; O1-C2-C3-Cl4 176°; C2-C3-C5-C6 110°", "delta_e_kcal_per_mol": 0.66}
{"conformer": "3", "shape": "H12-O1-C2-C3 173°; O1-C2-C3-Cl4 173°; C2-C3-C5-C6 112°", "delta_e_kcal_per_mol": 2.40}
{"conformer": "4", "shape": "H12-O1-C2-C3 -163°; O1-C2-C3-Cl4 66°; C2-C3-C5-C6 -69°", "delta_e_kcal_per_mol": 2.91}
{"conformer": "5", "shape": "H12-O1-C2-C3 64°; O1-C2-C3-Cl4 58°; C2-C3-C5-C6 107°", "delta_e_kcal_per_mol": 3.11}

19
OC[C@@H](Cl)c1ccc(F)cc1 conformer 1, 0.00 kcal/mol
O -0.9756 2.8803 -1.9778
C -0.9813 1.6578 -1.2839
C 0.3256 1.3878 -0.5547
Cl 0.5698 2.7055 0.6555
C 0.3435 0.0397 0.0998
C 1.1646 -0.9610 -0.4131
C 1.1578 -2.2407 0.1318
C 0.3169 -2.4946 1.1978
F 0.3058 -3.7230 1.7365
C -0.5106 -1.5238 1.7360
C -0.4921 -0.2532 1.1785
H -0.8056 3.5758 -1.3359
H -1.8079 1.5979 -0.5692
H -1.1177 0.8745 -2.0291
H 1.1548 1.4876 -1.2509
H 1.8204 -0.7416 -1.2450
H 1.7922 -3.0254 -0.2517
H -1.1449 -1.7664 2.5752
H -1.1157 0.5229 1.6002

19
OC[C@@H](Cl)c1ccc(F)cc1 conformer 2, 0.66 kcal/mol
O -0.3811 -2.3928 -1.2278
C 0.0609 -2.4390 0.1115
C -0.5848 -1.3291 0.9343
Cl -0.0614 -1.5469 2.6378
C -0.2299 0.0360 0.4210
C -1.2031 0.8180 -0.1949
C -0.8840 2.0560 -0.7448
C 0.4244 2.4906 -0.6657
F 0.7453 3.6819 -1.1913
C 1.4186 1.7412 -0.0584
C 1.0822 0.5095 0.4836
H -0.0516 -1.5822 -1.6240
H -0.2371 -3.4064 0.5075
H 1.1481 -2.3551 0.1865
H -1.6641 -1.4587 0.9295
H -2.2219 0.4587 -0.2466
H -1.6288 2.6746 -1.2221
H 2.4267 2.1251 -0.0139
H 1.8414 -0.0814 0.9776

19
OC[C@@H](Cl)c1ccc(F)cc1 conformer 3, 2.40 kcal/mol
O 0.3568 -0.6815 -2.5258
C -0.7606 0.1488 -2.2664
C -0.3280 1.1211 -1.1830
Cl -1.6630 2.3063 -0.9753
C 0.0095 0.4517 0.1166
C 1.3255 0.4412 0.5659
C 1.6723 -0.2085 1.7464
C 0.6762 -0.8419 2.4626
F 0.9964 -1.4686 3.6064
C -0.6443 -0.8510 2.0464
C -0.9704 -0.1990 0.8660
H 0.0895 -1.3745 -3.1309
H -1.0569 0.7106 -3.1543
H -1.6193 -0.4268 -1.9108
H 0.5264 1.6913 -1.5391
H 2.0915 0.9398 -0.0120
H 2.6891 -0.2255 2.1085
H -1.3903 -1.3543 2.6430
H -2.0003 -0.1792 0.5358

19
OC[C@@H](Cl)c1ccc(F)cc1 conformer 4, 2.91 kcal/mol
O -1.6505 -3.0466 -0.8712
C -0.6424 -2.0734 -0.7004
C -1.1734 -0.9877 0.2129
Cl -1.4388 -1.6616 1.8552
C -0.2517 0.1966 0.2596
C 0.9987 0.1148 0.8727
C 1.8639 1.1998 0.8666
C 1.4580 2.3659 0.2410
F 2.2874 3.4213 0.2416
C 0.2283 2.4835 -0.3763
C -0.6250 1.3850 -0.3614
H -1.2540 -3.8451 -1.2198
H 0.2659 -2.4978 -0.2657
H -0.3835 -1.6028 -1.6547
H -2.1570 -0.6865 -0.1400
H 1.2875 -0.7951 1.3801
H 2.8317 1.1566 1.3428
H -0.0502 3.4136 -0.8480
H -1.5949 1.4596 -0.8348

**OC[C@@H](Cl)c1ccco1**

{"conformer": "1", "shape": "H10-O1-C2-C3 -61°; O1-C2-C3-Cl4 61°; C2-C3-C5-C6 130°", "delta_e_kcal_per_mol": 0.00}
{"conformer": "2", "shape": "H10-O1-C2-C3 57°; O1-C2-C3-Cl4 -62°; C2-C3-C5-C6 -20°", "delta_e_kcal_per_mol": 0.35}
{"conformer": "3", "shape": "H10-O1-C2-C3 -62°; O1-C2-C3-Cl4 63°; C2-C3-C5-C6 -108°", "delta_e_kcal_per_mol": 0.66}
{"conformer": "4", "shape": "H10-O1-C2-C3 58°; O1-C2-C3-Cl4 168°; C2-C3-C5-C6 -119°", "delta_e_kcal_per_mol": 1.55}
{"conformer": "5", "shape": "H10-O1-C2-C3 168°; O1-C2-C3-Cl4 173°; C2-C3-C5-C6 130°", "delta_e_kcal_per_mol": 2.17}

16
OC[C@@H](Cl)c1ccco1 conformer 1, 0.00 kcal/mol
O 2.8278 0.4809 -1.5533
C 1.6975 0.7088 -0.7477
C 0.7856 -0.5062 -0.6801
Cl 1.7275 -1.8746 0.0458
C -0.4529 -0.2670 0.0835
C -1.7597 -0.5023 -0.1987
C -2.5024 -0.0487 0.9371
C -1.5863 0.4229 1.8166
O -0.3294 0.3028 1.3141
H 3.3181 -0.2473 -1.1612
H 1.1408 1.5221 -1.2122
H 1.9705 1.0091 0.2660
H 0.5303 -0.8373 -1.6831
H -2.1406 -0.9476 -1.1006
H -3.5677 -0.0735 1.0781
H -1.6594 0.8579 2.7956

16
OC[C@@H](Cl)c1ccco1 conformer 2, 0.35 kcal/mol
O -1.2297 -1.3705 -1.6609
C -0.1694 -1.8806 -0.8873
C 0.8636 -0.8300 -0.5173
Cl 1.5955 -0.2020 -2.0579
C 0.3333 0.2865 0.2901
C -0.9114 0.7870 0.5029
C -0.7467 1.8916 1.3974
C 0.5816 1.9757 1.6510
O 1.2594 1.0041 0.9874
H -0.8450 -0.9781 -2.4501
H 0.3399 -2.6981 -1.4019
H -0.6119 -2.2673 0.0299
H 1.6936 -1.3006 0.0057
H -1.8189 0.4160 0.0624
H -1.5126 2.5338 1.7933
H 1.1786 2.6325 2.2553

16
OC[C@@H](Cl)c1ccco1 conformer 3, 0.66 kcal/mol
O -2.0058 -0.9984 -2.3494
C -1.5071 -0.5012 -1.1325
C 0.0127 -0.4051 -1.1207
Cl 0.5278 0.7574 -2.3776
C 0.5281 0.0278 0.2053
C 1.0884 1.1618 0.6909
C 1.3023 0.9301 2.0896
C 0.8538 -0.3219 2.3384
O 0.3747 -0.8938 1.1985
H -1.7492 -0.3832 -3.0415
H -1.8031 -1.2079 -0.3587
H -1.9229 0.4800 -0.8875
H 0.4383 -1.3658 -1.4054
H 1.3243 2.0430 0.1229
H 1.7333 1.6065 2.8054
H 0.8046 -0.9291 3.2225

16
OC[C@@H](Cl)c1ccco1 conformer 4, 1.55 kcal/mol
O -2.1845 -1.3865 -0.1874
C -1.3232 -1.0670 -1.2562
C 0.1444 -1.1091 -0.8276
Cl 1.1598 -1.0358 -2.2893
C 0.5183 0.0133 0.0790
C 1.3995 1.0392 0.0097
C 1.2382 1.7896 1.2211
C 0.2726 1.1650 1.9302
O -0.1857 0.0721 1.2515
H -2.0269 -0.7601 0.5237
H -1.4839 -1.8212 -2.0224
H -1.5400 -0.0839 -1.6830
H 0.3436 -2.0680 -0.3515
H 2.0778 1.2326 -0.8003
H 1.7741 2.6732 1.5175
H -0.1840 1.3467 2.8849

**OC[C@@H]([SiH3])Cl**

{"conformer": "1", "shape": "H6-O1-C2-C3 59°; O1-C2-C3-Si4 177°", "delta_e_kcal_per_mol": 0.00}
{"conformer": "2", "shape": "H6-O1-C2-C3 -62°; O1-C2-C3-Si4 -51°", "delta_e_kcal_per_mol": 0.03}
{"conformer": "3", "shape": "H6-O1-C2-C3 178°; O1-C2-C3-Si4 57°", "delta_e_kcal_per_mol": 1.92}
{"conformer": "4", "shape": "H6-O1-C2-C3 74°; O1-C2-C3-Si4 56°", "delta_e_kcal_per_mol": 1.92}
{"conformer": "5", "shape": "H6-O1-C2-C3 169°; O1-C2-C3-Si4 172°", "delta_e_kcal_per_mol": 2.59}

12
OC[C@@H]([SiH3])Cl conformer 1, 0.00 kcal/mol
O -0.3824 -1.8712 1.4518
C -0.2530 -1.1647 0.2389
C 0.2069 0.2668 0.4339
Si 0.4677 1.2263 -1.1678
Cl -1.0424 1.1524 1.3924
H -1.0224 -1.3991 1.9919
H -1.1897 -1.1747 -0.3266
H 0.5031 -1.6939 -0.3419
H 1.1041 0.2758 1.0520
H -0.7963 1.2336 -1.9242
H 1.5187 0.5490 -1.9545
H 0.8858 2.5995 -0.8458

12
OC[C@@H]([SiH3])Cl conformer 2, 0.03 kcal/mol
O 1.1646 0.9651 1.1086
C -0.1248 1.1839 0.5773
C -0.7462 -0.0857 0.0285
Si 0.3644 -1.0423 -1.1652
Cl -1.1286 -1.1929 1.4047
H 1.0753 0.3477 1.8400
H 0.0004 1.8891 -0.2446
H -0.7880 1.6336 1.3206
H -1.7053 0.1483 -0.4333
H -0.4513 -2.0958 -1.7949
H 0.8475 -0.1051 -2.1990
H 1.4921 -1.6459 -0.4426

12
OC[C@@H]([SiH3])Cl conformer 3, 1.92 kcal/mol
O -0.2397 -1.7671 0.3089
C -0.7086 -0.8023 -0.6212
C -0.5763 0.5427 0.0683
Si 1.1833 0.9286 0.6398
Cl -1.0768 1.8062 -1.1050
H -0.3308 -2.6385 -0.0791
H -0.1058 -0.8018 -1.5327
H -1.7511 -0.9826 -0.8934
H -1.2790 0.6004 0.8979
H 1.5575 0.0893 1.7901
H 2.0878 0.6755 -0.4974
H 1.2394 2.3496 1.0238

12
OC[C@@H]([SiH3])Cl conformer 4, 1.92 kcal/mol
O 1.4091 -0.9446 0.8731
C 1.2336 0.2961 0.2119
C -0.0001 0.2620 -0.6817
Si -1.5827 -0.2048 0.2392
Cl -0.2151 1.9034 -1.3818
H 1.7332 -1.5880 0.2407
H 2.1151 0.5735 -0.3702
H 1.0952 1.0430 0.9909
H 0.1696 -0.4028 -1.5296
H -1.6576 0.6261 1.4543
H -1.5698 -1.6347 0.5948
H -2.7305 0.0710 -0.6415

**OCC[C@@H](Cl)C(F)(F)F**

{"conformer": "1", "shape": "H10-O1-C2-C3 -175°; O1-C2-C3-C4 59°; C2-C3-C4-Cl5 66°; C3-C4-C6-F7 61°", "delta_e_kcal_per_mol": 0.00}
{"conformer": "2", "shape": "H10-O1-C2-C3 74°; O1-C2-C3-C4 59°; C2-C3-C4-Cl5 69°; C3-C4-C6-F7 -179°", "delta_e_kcal_per_mol": 0.67}
{"conformer": "3", "shape": "H10-O1-C2-C3 175°; O1-C2-C3-C4 -55°; C2-C3-C4-Cl5 169°; C3-C4-C6-F7 66°", "delta_e_kcal_per_mol": 1.82}
{"conformer": "4", "shape": "H10-O1-C2-C3 175°; O1-C2-C3-C4 173°; C2-C3-C4-Cl5 64°; C3-C4-C6-F7 61°", "delta_e_kcal_per_mol": 1.96}
{"conformer": "5", "shape": "H10-O1-C2-C3 60°; O1-C2-C3-C4 -84°; C2-C3-C4-Cl5 63°; C3-C4-C6-F7 -59°", "delta_e_kcal_per_mol": 2.05}

15
OCC[C@@H](Cl)C(F)(F)F conformer 1, 0.00 kcal/mol
O -0.5614 -1.2148 -1.8359
C -0.4750 -1.6298 -0.4794
C 0.3721 -0.6093 0.2464
C -0.2185 0.7866 0.1600
Cl -1.7692 0.8829 1.0265
C 0.7236 1.8318 0.7273
F 1.8613 1.8341 0.0198
F 1.0439 1.5907 1.9990
F 0.2116 3.0578 0.6603
H -1.1523 -1.8073 -2.3015
H -1.4671 -1.6865 -0.0273
H -0.0002 -2.6100 -0.4015
H 0.4836 -0.8957 1.2916
H 1.3619 -0.5847 -0.2108
H -0.4145 1.0543 -0.8747

15
OCC[C@@H](Cl)C(F)(F)F conformer 2, 0.67 kcal/mol
O -0.0552 1.7927 1.5592
C 1.0417 1.1129 0.9684
C 0.6214 -0.2076 0.3466
C -0.4386 -0.0132 -0.7225
Cl 0.2415 0.7977 -2.1509
C -1.0558 -1.3303 -1.1530
F -1.9719 -1.1716 -2.1033
F -0.1449 -2.1942 -1.6008
F -1.6647 -1.8980 -0.1015
H -0.2907 1.3421 2.3719
H 1.4298 1.7816 0.2037
H 1.8351 0.9386 1.6975
H 1.4865 -0.7109 -0.0855
H 0.2095 -0.8567 1.1225
H -1.2438 0.6168 -0.3523

15
OCC[C@@H](Cl)C(F)(F)F conformer 3, 1.82 kcal/mol
O 1.3094 0.7339 -1.5286
C -0.0994 0.5763 -1.4304
C -0.4868 0.8832 0.0029
C 0.2494 0.0506 1.0445
Cl -0.0510 0.7351 2.6601
C -0.1611 -1.4125 1.0676
F 0.2072 -2.0082 -0.0762
F 0.4195 -2.0815 2.0595
F -1.4809 -1.5651 1.1878
H 1.5887 0.4662 -2.4047
H -0.6154 1.2837 -2.0841
H -0.3979 -0.4323 -1.7151
H -1.5620 0.7655 0.1339
H -0.2415 1.9238 0.2094
H 1.3216 0.0814 0.8733

15
OCC[C@@H](Cl)C(F)(F)F conformer 4, 1.96 kcal/mol
O 0.6874 0.9998 2.4959
C -0.2461 0.3582 1.6429
C 0.3733 0.3414 0.2618
C -0.4383 -0.4742 -0.7246
Cl -2.0509 0.2326 -0.9895
C 0.2623 -0.5981 -2.0671
F 1.4401 -1.2128 -1.8982
F 0.5014 0.5867 -2.6243
F -0.4442 -1.3234 -2.9307
H 0.2931 1.0946 3.3636
H -0.4369 -0.6678 1.9758
H -1.1966 0.8936 1.6263
H 0.4870 1.3600 -0.1062
H 1.3667 -0.1023 0.3369
H -0.5984 -1.4881 -0.3627

**OCC[C@@H](Cl)CC(F)(F)F**

{"conformer": "1", "shape": "H11-O1-C2-C3 -175°; O1-C2-C3-C4 59°; C2-C3-C4-Cl5 62°; C3-C4-C6-C7 69°; C4-C6-C7-F8 50°", "delta_e_kcal_per_mol": 0.00}
{"conformer": "2", "shape": "H11-O1-C2-C3 -171°; O1-C2-C3-C4 61°; C2-C3-C4-Cl5 64°; C3-C4-C6-C7 166°; C4-C6-C7-F8 -170°", "delta_e_kcal_per_mol": 0.37}
{"conformer": "3", "shape": "H11-O1-C2-C3 71°; O1-C2-C3-C4 60°; C2-C3-C4-Cl5 66°; C3-C4-C6-C7 70°; C4-C6-C7-F8 169°", "delta_e_kcal_per_mol": 0.50}
{"conformer": "4", "shape": "H11-O1-C2-C3 -59°; O1-C2-C3-C4 -66°; C2-C3-C4-Cl5 -62°; C3-C4-C6-C7 68°; C4-C6-C7-F8 -67°", "delta_e_kcal_per_mol": 0.60}
{"conformer": "5", "shape": "H11-O1-C2-C3 -174°; O1-C2-C3-C4 60°; C2-C3-C4-Cl5 66°; C3-C4-C6-C7 -50°; C4-C6-C7-F8 -55°", "delta_e_kcal_per_mol": 1.20}

18
OCC[C@@H](Cl)CC(F)(F)F conformer 1, 0.00 kcal/mol
O 1.3780 -2.2095 0.3054
C 0.4211 -1.7949 1.2719
C 0.0423 -0.3678 0.9441
C -0.5392 -0.2112 -0.4493
Cl -2.0567 -1.1718 -0.5828
C -0.9007 1.2182 -0.8298
C 0.2838 2.1328 -1.0176
F 1.2059 1.5967 -1.8254
F 0.8982 2.4381 0.1335
F -0.1033 3.2898 -1.5670
H 1.5719 -3.1369 0.4453
H 0.8455 -1.8321 2.2781
H -0.4616 -2.4365 1.2429
H -0.6730 -0.0002 1.6819
H 0.9383 0.2497 1.0092
H 0.1355 -0.6417 -1.1833
H -1.5514 1.6652 -0.0793
H -1.4347 1.2120 -1.7778

18
OCC[C@@H](Cl)CC(F)(F)F conformer 2, 0.37 kcal/mol
O 1.0540 -2.2228 1.2043
C -0.3213 -2.2022 0.8442
C -0.7301 -0.7513 0.7335
C 0.0426 0.0122 -0.3297
Cl -0.3247 -0.6799 -1.9466
C -0.3054 1.4900 -0.2954
C 0.6267 2.3891 -1.0679
F 0.3561 3.6739 -0.7953
F 0.5362 2.2421 -2.3887
F 1.9053 2.1754 -0.7292
H 1.3730 -3.1240 1.1497
H -0.4822 -2.7120 -0.1074
H -0.9293 -2.6915 1.6090
H -0.5403 -0.2678 1.6947
H -1.7997 -0.6853 0.5277
H 1.1088 -0.1354 -0.1842
H -1.3181 1.6595 -0.6580
H -0.2517 1.8300 0.7394

18
OCC[C@@H](Cl)CC(F)(F)F conformer 3, 0.50 kcal/mol
O 0.3228 -0.5810 2.6391
C 0.5878 0.7003 2.0873
C 0.5701 0.6782 0.5687
C -0.7630 0.2264 0.0009
Cl -2.0240 1.4452 0.4023
C -0.7889 0.0556 -1.5122
C 0.0109 -1.1175 -2.0207
F -0.2443 -1.3325 -3.3150
F 1.3355 -0.9378 -1.9124
F -0.2836 -2.2459 -1.3628
H 1.0829 -1.1428 2.4782
H 1.5482 1.0856 2.4366
H -0.1940 1.3536 2.4669
H 0.8141 1.6690 0.1792
H 1.3436 -0.0079 0.2186
H -1.0844 -0.6883 0.4915
H -1.8138 -0.1119 -1.8369
H -0.4199 0.9518 -2.0092

18
OCC[C@@H](Cl)CC(F)(F)F conformer 4, 0.60 kcal/mol
O -0.4475 -0.7678 -1.9388
C 0.8774 -0.9932 -1.4799
C 1.0440 -0.8355 0.0229
C 0.8337 0.5649 0.5853
Cl 2.0538 1.6802 -0.1237
C -0.5346 1.2032 0.3692
C -1.6428 0.5327 1.1375
F -1.9063 -0.7154 0.7125
F -1.3580 0.4374 2.4444
F -2.7797 1.2239 1.0281
H -1.0294 -1.3927 -1.5015
H 1.4980 -0.2696 -2.0037
H 1.2170 -1.9918 -1.7660
H 0.3649 -1.5162 0.5412
H 2.0576 -1.1444 0.2837
H 1.0594 0.5544 1.6487
H -0.5043 2.2318 0.7235
H -0.8031 1.1981 -0.6835